Computed binding of pairs of molecules (gas phase, best geometry found, against the relaxed molecules far apart, ±0.4 kJ/mol):

pair: interaction energy (kJ/mol); closest contact
- NC/C=C/S with benzonitrile, N#Cc1ccccc1: -21; H···N 2.59 Å
- hydrogen sulfide, S with acrolein, C=CC=O: -15; H···O 2.18 Å
- toluene, Cc1ccccc1 with cyclopentadiene, C1=CCC=C1: -18; C···H 2.83 Å
- hydrazine, NN with isobutane, CC(C)C: -9; H···H 2.31 Å
- C#CCC=C with thiophene, c1ccsc1: -13; H···C 2.82 Å
- N/N=C/C(N)=O with uracil, O=c1cc[nH]c(=O)[nH]1: -72; O···H 1.74 Å